## Proton affinities (calculated, gas phase, 298.15 K, from a machine-learned potential, ±0.02 eV)

### O=C(O)C1CNCCO1

ion formed: atom | proton affinity (eV)
O=C(O)C1C[NH2+]CCO1: N | 9.686
O=C(O)C1CNCC[OH+]1: O | 8.495
O=C([OH2+])C1CNCCO1: O | 7.844

### O=C(O)N1CCOCC1

OC(=[OH+])N1CCOCC1: O | 8.849
O=C(O)N1CC[OH+]CC1: O | 8.215

### O=CC1CN(F)CCO1

O=CC1C[NH+](F)CCO1: N | 8.938
[OH+]=CC1CN(F)CCO1: O | 8.288
O=CC1CN(F)CC[OH+]1: O | 8.161

### O=CC1CN(S)CCO1

O=CC1C[NH+](S)CCO1: N | 9.204
[OH+]=CC1CN(S)CCO1: O | 8.369
O=CC1CN(S)CC[OH+]1: O | 8.264
O=CC1CN([SH2+])CCO1: S | 8.068